**Geometry and vibrations of NC(=O)c1ccc([C@@H](O)Cc2nnon2)cc1, C10H10N4O3 (computed, isolated molecules, Å, at the energy minimum)**

Harmonic vibrations (cm^-1): 25, 30, 42, 70, 78, 108, 148, 171, 230, 274, 303, 322, 348, 369, 390, 411, 414, 474, 518, 544, 572, 613, 642, 662, 701, 708, 721, 730, 782, 794, 816, 859, 878, 941, 973, 979, 1006, 1025, 1037, 1050, 1082, 1091, 1100, 1131, 1147, 1169, 1200, 1234, 1274, 1312, 1318, 1332, 1342, 1382, 1396, 1413, 1449, 1463, 1482, 1549, 1606, 1621, 1628, 1663, 1760, 3024, 3073, 3135, 3173, 3190, 3194, 3212, 3596, 3727, 3834
Zero-point energy: 127.3 kcal/mol
Entropy at 298.15 K (vibrations below 60 cm^-1 counted as 60): 516.9 J/(mol K)
Rotational constants (GHz): 0.739, 0.294, 0.236

27
NC(=O)c1ccc([C@@H](O)Cc2nnon2)cc1
H 1.1770 3.8719 -0.0760
O 0.0410 3.4354 -2.9612
N 1.8728 -1.2337 3.2751
H -1.6201 -1.8008 1.4602
H -0.1966 -3.7555 1.0647
C 0.0924 -2.7958 0.6372
H 1.1062 4.9855 -1.3783
N 2.2900 -1.7856 1.1548
H -0.9724 0.4260 1.7823
C -0.8416 -0.5855 -0.1051
O -2.0149 -2.7071 -0.3609
O 2.8207 -1.2052 2.2614
C -0.7557 0.5274 0.7263
H -0.6632 -1.3031 -2.1186
N 0.8419 -1.7907 2.8283
H -0.3671 2.6275 0.8641
N 0.7500 4.1557 -0.9377
C -0.5859 -0.4414 -1.4697
C 0.2254 3.2166 -1.7794
H -2.8103 -2.1968 -0.5297
C 1.0929 -2.1389 1.5114
C -0.2488 0.7981 -1.9909
C -1.1653 -1.9404 0.4747
H -0.0634 0.9305 -3.0470
C -0.4003 1.7683 0.2081
H 0.5360 -2.9704 -0.3410
C -0.1409 1.9079 -1.1532